# Calculated enthalpies of isomers (gas phase, 298.15 K)

## C10H16OS (±0.5 kcal/mol)

isomer: ΔH relative to the lowest isomer listed (kcal/mol)
O=C[C@]12CCC[C@@H](S)[C@H]1CCC2: 0.0
CCc1cc(S)c(C(C)(C)C)o1: 9.1
C=CC/C=C\S[C@H](C=C)COC: 61.1
C[S@](=O)/C(=C/C1CCC1)C1CC1: 69.7

## C5H10Si (±0.16 kcal/mol)

C=C[C@H]1C[C@H]1[SiH3]: 0.0
C=C[C@H]1C[C@@H]1[SiH3]: 0.2

## C12H15N (±0.2 kcal/mol)

C=C(/C=C/c1ccc(N)cc1)CC: 0.0
C=C(/C=C\c1ccc(N)cc1)CC: 5.1

## C4H8ClNO2S (±0.19 kcal/mol)

CS(=O)(=O)C/N=C/CCl: 0.0
CS(=O)(=O)C/N=C\CCl: 2.3